# Conformers of C1C[C@H]2[C@H]3CCOC[C@@H]3S[C@@H]2CN1 (computed, gas phase, atoms numbered as in the SMILES, hydrogens last, ±0.1 kcal/mol)

conformer: shape, relative energy (kcal/mol)
1: C4 on C3 equatorial; S10 on C11 equatorial; C3 on C4 equatorial; S10 on C9 equatorial, 0.00
2: C4 on C3 equatorial; S10 on C11 equatorial; C3 on C4 equatorial; S10 on C9 equatorial, 0.11
3: differs in other angles, 4.07